## Conformers, calculated (gas phase, atoms numbered as in the SMILES, hydrogens last, machine-learned potential, ±0.4 kJ/mol)

### Oc1ccc(Br)cc1NCF

conformer,shape,relative energy (kJ/mol)
1,H12-O1-C2-C3 2°; C7-C8-N9-C10 -5°; C8-N9-C10-F11 -69°,0.00
2,H12-O1-C2-C3 154°; C7-C8-N9-C10 -102°; C8-N9-C10-F11 -70°,3.08
3,H12-O1-C2-C3 -175°; C7-C8-N9-C10 -135°; C8-N9-C10-F11 -86°,6.26
4,H12-O1-C2-C3 2°; C7-C8-N9-C10 124°; C8-N9-C10-F11 -65°,11.90

### O=C(O[C@H]1CC[C@H]2[C@H](CC[C@@H]3CSCC[C@@H]32)C1)[C@H]1CCCSC1

conformer,shape,relative energy (kJ/mol)
1,O1-C2-O3-C4 1°; C2-O3-C4-C5 80°; O1-C2-C18-C19 3°,0.00
2,O1-C2-O3-C4 -2°; C2-O3-C4-C5 156°; O1-C2-C18-C19 -25°,5.21
3,O1-C2-O3-C4 -2°; C2-O3-C4-C5 160°; O1-C2-C18-C19 -8°,11.21
4,O1-C2-O3-C4 -4°; C2-O3-C4-C5 161°; O1-C2-C18-C19 -23°,18.78
5,O1-C2-O3-C4 2°; C2-O3-C4-C5 78°; O1-C2-C18-C19 -100°,19.36

### O=C(O[C@H]1CC[C@H]2[C@@H](CC[C@@H]3CSCC[C@H]32)C1)[C@H]1CCCSC1

conformer,shape,relative energy (kJ/mol)
1,O1-C2-O3-C4 -3°; C2-O3-C4-C5 158°; O1-C2-C18-C19 -15°,0.00
2,O1-C2-O3-C4 1°; C2-O3-C4-C5 154°; O1-C2-C18-C19 -107°,1.14
3,O1-C2-O3-C4 2°; C2-O3-C4-C5 83°; O1-C2-C18-C19 149°,4.91
4,O1-C2-O3-C4 2°; C2-O3-C4-C5 82°; O1-C2-C18-C19 -66°,5.21
5,O1-C2-O3-C4 1°; C2-O3-C4-C5 81°; O1-C2-C18-C19 128°,7.13

### O=C(O[C@H]1CC[C@H]2[C@@H](CC[C@@H]3CSCC[C@H]32)C1)[C@@H]1CCCSC1

conformer,shape,relative energy (kJ/mol)
1,O1-C2-O3-C4 1°; C2-O3-C4-C5 83°; O1-C2-C18-C19 -95°,0.00
2,O1-C2-O3-C4 -2°; C2-O3-C4-C5 159°; O1-C2-C18-C19 -108°,0.03
3,O1-C2-O3-C4 -3°; C2-O3-C4-C5 157°; O1-C2-C18-C19 -137°,0.38
4,O1-C2-O3-C4 1°; C2-O3-C4-C5 158°; O1-C2-C18-C19 -179°,1.55
5,O1-C2-O3-C4 -4°; C2-O3-C4-C5 153°; O1-C2-C18-C19 91°,2.65

### O=C(O[C@H]1CC[C@H]2[C@@H](CC[C@@H]3CSCC[C@@H]32)C1)[C@H]1CCCSC1

conformer,shape,relative energy (kJ/mol)
1,O1-C2-O3-C4 3°; C2-O3-C4-C5 78°; O1-C2-C18-C19 136°,0.00
2,O1-C2-O3-C4 0°; C2-O3-C4-C5 159°; O1-C2-C18-C19 120°,0.41
3,O1-C2-O3-C4 -3°; C2-O3-C4-C5 -63°; O1-C2-C18-C19 5°,4.57
4,O1-C2-O3-C4 1°; C2-O3-C4-C5 163°; O1-C2-C18-C19 -105°,16.77
5,O1-C2-O3-C4 0°; C2-O3-C4-C5 81°; O1-C2-C18-C19 127°,20.11

### c1nnnc2c1N[C@H]1CC[C@@H]21

conformer,shape,relative energy (kJ/mol)
1,differs in other angles,0.00
2,differs in other angles,4.98